**Computed acidities (isolated molecules, 298.15 K, ±0.02 eV)**

**NCC1CCCCC1N**

ion formed: atom; deprotonation enthalpy (eV)
- [NH-]C1CCCCC1CN: N; 16.824
- [NH-]CC1CCCCC1N: N; 16.849

**N#CCPCCl**

- N#C[CH-]PCCl: C; 15.088

**CC(=O)C1CCC(N)CC1C(F)(F)F**

- CC(=O)[C-]1CCC(N)CC1C(F)(F)F: C; 15.515
- [CH2-]C(=O)C1CCC(N)CC1C(F)(F)F: C; 15.624
- CC(=O)C1CCC([NH-])CC1C(F)(F)F: N; 16.724